# Tautomeric equilibria, calculated (gas phase, 298.15 K, ±0.4 kcal/mol)

| tautomer A | tautomer B | ΔH (A to B) (kcal/mol) | ΔG (A to B) (kcal/mol) |
| --- | --- | --- | --- |
| Cc1ccc(C(N)=O)nn1 | Cc1ccc(C(=N)O)nn1 | 14.4 | 14.6 |
| Cc1ccc(S)nn1 | Cc1ccc(=S)[nH]n1 | -5.2 | -4.4 |
| FC(F)(F)c1ccc(S)nn1 | FC(F)(F)c1ccc(=S)[nH]n1 | -4.0 | -3.7 |
| Fc1ccc(S)nn1 | Fc1ccc(=S)[nH]n1 | -3.1 | -2.7 |
| N#Cc1ccc(N)nn1 | N#Cc1ccc(=N)[nH]n1 | 8.0 | 8.1 |